Distorted molecules, computed positions (Å) and forces (eV/Å, ±0.009). Atoms in the order of the SMILES, hydrogens last

O=C(O)CC(=O)OCS

Energy above the relaxed shape: 0.162 eV

O1: at (3.443, 0.565, 1.092); force (-0.055, -0.016, 0.020)
C2: at (2.268, 0.340, 1.163); force (0.179, 0.033, -0.079)
O3: at (1.595, 0.425, 2.312); force (4.407, 0.680, 0.737)
C4: at (1.494, -0.113, -0.070); force (-0.016, -0.018, 0.023)
C5: at (0.003, 0.065, -0.049); force (-0.114, 0.011, 0.148)
O6: at (-0.676, 0.138, 0.954); force (0.063, -0.007, -0.067)
O7: at (-0.503, 0.105, -1.277); force (0.002, 0.004, -0.099)
C8: at (-1.937, 0.195, -1.353); force (0.014, -0.004, -0.013)
S9: at (-2.779, -1.354, -1.029); force (-0.001, 0.000, -0.008)
H10: at (0.723, 0.292, 2.149); force (-4.509, -0.689, -0.683)
H11: at (1.679, -1.185, -0.181); force (0.003, 0.000, -0.006)
H12: at (1.921, 0.369, -0.942); force (0.021, 0.005, -0.002)
H13: at (-2.141, 0.462, -2.383); force (0.005, 0.002, 0.013)
H14: at (-2.284, 0.968, -0.676); force (-0.003, 0.003, 0.003)
H15: at (-2.729, -1.259, 0.303); force (0.004, -0.001, 0.013)

N#C[C@@H](Br)CF

Energy above the relaxed shape: 0.310 eV

N1: at (2.125, 1.548, 0.058); force (0.050, 0.000, -0.054)
C2: at (1.152, 0.966, 0.283); force (0.146, 0.318, 0.350)
C3: at (-0.070, 0.219, 0.548); force (0.780, 0.740, 0.236)
Br4: at (-1.556, 1.452, 0.754); force (0.051, -0.108, -0.079)
C5: at (-0.322, -0.689, -0.602); force (-4.432, -2.598, 1.373)
F6: at (0.584, -1.681, -0.670); force (1.151, -0.232, -0.187)
H7: at (0.023, -0.315, 1.489); force (-0.046, -0.085, -0.087)
H8: at (-0.487, -0.207, -1.526); force (0.386, 0.714, -1.014)
H9: at (-1.355, -1.242, -0.357); force (1.915, 1.252, -0.539)